Computed conformers (isolated molecules, atoms numbered as in the SMILES, hydrogens last, machine-learned potential, ±0.004 eV)

**C[S@](=O)CO/C=C\CF**

conformer: shape, energy above the lowest (eV)
1: C1-S2-C4-O5 45°; S2-C4-O5-C6 71°; C4-O5-C6-C7 -167°; C6-C7-C8-F9 100°, 0.000
2: C1-S2-C4-O5 -62°; S2-C4-O5-C6 -74°; C4-O5-C6-C7 164°; C6-C7-C8-F9 -116°, 0.028
3: C1-S2-C4-O5 -176°; S2-C4-O5-C6 -80°; C4-O5-C6-C7 -170°; C6-C7-C8-F9 122°, 0.047
4: C1-S2-C4-O5 -174°; S2-C4-O5-C6 -75°; C4-O5-C6-C7 180°; C6-C7-C8-F9 -121°, 0.060
5: C1-S2-C4-O5 -65°; S2-C4-O5-C6 -175°; C4-O5-C6-C7 -167°; C6-C7-C8-F9 117°, 0.103

**C[S@](=O)CO/C=C/c1ccc(N)cc1**

1: C1-S2-C4-O5 -61°; S2-C4-O5-C6 -81°; C4-O5-C6-C7 8°; C6-C7-C8-C9 -153°; C10-C11-N12-H24 -27°, 0.000
2: C1-S2-C4-O5 26°; S2-C4-O5-C6 84°; C4-O5-C6-C7 -17°; C6-C7-C8-C9 -23°; C10-C11-N12-H24 -26°, 0.001
3: C1-S2-C4-O5 -64°; S2-C4-O5-C6 -178°; C4-O5-C6-C7 -1°; C6-C7-C8-C9 -159°; C10-C11-N12-H24 26°, 0.024
4: C1-S2-C4-O5 -63°; S2-C4-O5-C6 -74°; C4-O5-C6-C7 162°; C6-C7-C8-C9 162°; C10-C11-N12-H24 -27°, 0.028
5: C1-S2-C4-O5 -63°; S2-C4-O5-C6 -74°; C4-O5-C6-C7 165°; C6-C7-C8-C9 -9°; C10-C11-N12-H24 27°, 0.028